## Conformers, computed (gas phase, atoms numbered as in the SMILES, hydrogens last, machine-learned potential, ±0.1 kcal/mol)

### C[Si](C)(C)/C=N\CCCl

conformer: shape, relative energy (kcal/mol)
- 1: C1-Si2-C5-N6 57°; C5-N6-C7-C8 128°; N6-C7-C8-Cl9 -70°, 0.00
- 2: C1-Si2-C5-N6 57°; C5-N6-C7-C8 -112°; N6-C7-C8-Cl9 -178°, 0.09

### C[Si](C)(C)/C=N/CCO

- 1: C1-Si2-C5-N6 113°; C5-N6-C7-C8 130°; N6-C7-C8-O9 58°; C7-C8-O9-H24 -44°; hydrogen bond O9-H···N6 2.29 Å, 0.00
- 2: C1-Si2-C5-N6 81°; C5-N6-C7-C8 -133°; N6-C7-C8-O9 -58°; C7-C8-O9-H24 45°; hydrogen bond O9-H···N6 2.28 Å, 0.24
- 3: C1-Si2-C5-N6 -161°; C5-N6-C7-C8 112°; N6-C7-C8-O9 -70°; C7-C8-O9-H24 170°, 2.18
- 4: C1-Si2-C5-N6 -3°; C5-N6-C7-C8 -119°; N6-C7-C8-O9 -178°; C7-C8-O9-H24 68°, 2.51

### C[Si](C)(C)/C=N\CCO

- 1: C1-Si2-C5-N6 173°; C5-N6-C7-C8 141°; N6-C7-C8-O9 57°; C7-C8-O9-H24 -46°; hydrogen bond O9-H···N6 2.26 Å, 0.00
- 2: C1-Si2-C5-N6 -175°; C5-N6-C7-C8 -124°; N6-C7-C8-O9 64°; C7-C8-O9-H24 -62°, 0.22
- 3: C1-Si2-C5-N6 -63°; C5-N6-C7-C8 -119°; N6-C7-C8-O9 72°; C7-C8-O9-H24 -166°, 2.05
- 4: C1-Si2-C5-N6 175°; C5-N6-C7-C8 -112°; N6-C7-C8-O9 -179°; C7-C8-O9-H24 175°, 2.37

### C[Si](C)(C)/C=N/C[N+](=O)[O-]

- 1: C1-Si2-C5-N6 -57°; C5-N6-C7-N8 -1°; N6-C7-N8-O9 89°, 0.00
- 2: C1-Si2-C5-N6 -127°; C5-N6-C7-N8 -122°; N6-C7-N8-O9 -139°, 1.03
- 3: C1-Si2-C5-N6 -73°; C5-N6-C7-N8 -113°; N6-C7-N8-O9 -136°, 1.37
- 4: C1-Si2-C5-N6 -63°; C5-N6-C7-N8 -120°; N6-C7-N8-O9 -134°, 1.39
- 5: C1-Si2-C5-N6 179°; C5-N6-C7-N8 -179°; N6-C7-N8-O9 -90°, 2.78

### C[Si](C)(C)/C=N\Cc1ccc(Cl)cc1

- 1: C1-Si2-C5-N6 -68°; C5-N6-C7-C8 -110°; N6-C7-C8-C9 168°, 0.00
- 2: C1-Si2-C5-N6 -69°; C5-N6-C7-C8 -111°; N6-C7-C8-C9 -175°, 0.01
- 3: C1-Si2-C5-N6 -55°; C5-N6-C7-C8 109°; N6-C7-C8-C9 6°, 0.01
- 4: C1-Si2-C5-N6 -38°; C5-N6-C7-C8 -80°; N6-C7-C8-C9 153°, 0.77
- 5: C1-Si2-C5-N6 -41°; C5-N6-C7-C8 -83°; N6-C7-C8-C9 150°, 0.79

### C[Si](C)(C)/C=N/Cc1ccc(F)cc1

- 1: C1-Si2-C5-N6 115°; C5-N6-C7-C8 120°; N6-C7-C8-C9 -127°, 0.00
- 2: C1-Si2-C5-N6 -89°; C5-N6-C7-C8 -119°; N6-C7-C8-C9 -51°, 0.21
- 3: C1-Si2-C5-N6 104°; C5-N6-C7-C8 123°; N6-C7-C8-C9 30°, 0.23
- 4: C1-Si2-C5-N6 -47°; C5-N6-C7-C8 122°; N6-C7-C8-C9 41°, 0.35
- 5: C1-Si2-C5-N6 -83°; C5-N6-C7-C8 128°; N6-C7-C8-C9 8°, 0.43